Bond lengths and angles of C=C[C@@H](N/C=C/Br)c1ccc(N)cc1, computed (isolated molecules, atoms numbered as in the SMILES, hydrogens last)

bond,length (Å)
C1=C2,1.330
C2-C3,1.507
C3-N4,1.457
N4-C5,1.383
C5=C6,1.337
C6-Br7,1.886
C3-C8,1.511
C8:C9,1.392
C9:C10,1.389
C10:C11,1.396
C11-N12,1.395
C11:C13,1.397
C13:C14,1.386
C14:C8,1.395
C1-H15,1.081
C1-H16,1.080
C2-H17,1.084
C3-H18,1.100
N4-H19,1.006
C5-H20,1.082
C6-H21,1.076
C9-H22,1.083
C10-H23,1.082
N12-H24,1.006
N12-H25,1.006
C13-H26,1.082
C14-H27,1.082

angle,value (degrees)
C1-C2-C3,125.1
C2-C3-N4,112.5
C2-C3-C8,111.1
N4-C3-C8,109.0
C3-N4-C5,120.3
N4-C5-C6,125.7
C5-C6-Br7,120.4
C3-C8-C9,120.9
C3-C8-C14,120.7
C9-C8-C14,118.3
C8-C9-C10,121.2
C9-C10-C11,120.3
C10-C11-N12,120.7
C10-C11-C13,118.7